**Computed reaction enthalpies from bond strengths (gas phase, 298.15 K, bond dissociation enthalpies in kcal/mol, machine-learned potential, ±0.5 kcal/mol)**

O=C(O)c1cocc1O + Cl -> O=C(O)Cl + Oc1ccoc1; broken C-C in O=C(O)c1cocc1O 119.1, Cl-H in Cl 103.0; formed C-Cl in O=C(O)Cl 84.1, C-H in Oc1ccoc1 120.5; ΔH 222.1 - 204.6 = 17.5 kcal/mol